# Calculated acidities (isolated molecules, 298.15 K, ±0.5 kcal/mol)

## NC(=O)CC=CCS

{"ion_formed": "NC(=O)CC=CC[S-]", "atom": "S", "deprotonation_enthalpy_kcal_per_mol": 337.0}
{"ion_formed": "[NH-]C(=O)CC=CCS", "atom": "N", "deprotonation_enthalpy_kcal_per_mol": 350.0}
{"ion_formed": "NC(=O)[CH-]C=CCS", "atom": "C", "deprotonation_enthalpy_kcal_per_mol": 354.0}

## C#CC1CC(OC)C(=O)O1

{"ion_formed": "[C-]#CC1CC(OC)C(=O)O1", "atom": "C", "deprotonation_enthalpy_kcal_per_mol": 363.8}
{"ion_formed": "C#CC1C[C-](OC)C(=O)O1", "atom": "C", "deprotonation_enthalpy_kcal_per_mol": 365.0}

## N#CN1CCN(O)CC1

{"ion_formed": "N#CN1CCN([O-])CC1", "atom": "O", "deprotonation_enthalpy_kcal_per_mol": 362.7}

## C#Cc1cc(Cc2ccc(N=Cc3ccncc3)cc2)ns1

{"ion_formed": "[C-]#Cc1cc(Cc2ccc(N=Cc3ccncc3)cc2)ns1", "atom": "C", "deprotonation_enthalpy_kcal_per_mol": 358.8}